Electron affinities of radicals, computed (isolated molecules, 298.15 K, ±0.5 kcal/mol):

radical	anion	electron affinity (kcal/mol)
[CH2]S(=O)(=O)Oc1ccc(C(C)C)cc1	[CH2-]S(=O)(=O)Oc1ccc(C(C)C)cc1	61.8
C=C[CH]C(=O)C=CC[N+](=O)[O-]	C=C[CH-]C(=O)C=CC[N+](=O)[O-]	52.0
C1=c2cccnc2=C[N]1	c1cnc2c[n-]cc2c1	52.9